# Computed acidities (isolated molecules, 298.15 K, ±2 kJ/mol)

## CC(=O)NC(=O)C1CC1

ion formed,atom,deprotonation enthalpy (kJ/mol)
CC(=O)[N-]C(=O)C1CC1,N,1456
[CH2-]C(=O)NC(=O)C1CC1,C,1525
CC(=O)NC(=O)[C-]1CC1,C,1556

## CC(=O)OC(=O)C1CC1

ion formed,atom,deprotonation enthalpy (kJ/mol)
[CH2-]C(=O)OC(=O)C1CC1,C,1484
CC(=O)OC(=O)[C-]1CC1,C,1536

## CC(C)(C)C(=O)C1CC1

ion formed,atom,deprotonation enthalpy (kJ/mol)
CC(C)(C)C(=O)[C-]1CC1,C,1585

## CC(C)C(=O)C1CC1

ion formed,atom,deprotonation enthalpy (kJ/mol)
C[C-](C)C(=O)C1CC1,C,1544
CC(C)C(=O)[C-]1CC1,C,1586

## CN(C)C(=O)C1CC1

ion formed,atom,deprotonation enthalpy (kJ/mol)
CN(C)C(=O)[C-]1CC1,C,1611

## CP(C)C(=O)C1CC1

ion formed,atom,deprotonation enthalpy (kJ/mol)
CP(C)C(=O)[C-]1CC1,C,1556

## CS(=O)(=O)C(=O)C1CC1

ion formed,atom,deprotonation enthalpy (kJ/mol)
CS(=O)(=O)C(=O)[C-]1CC1,C,1488
[CH2-]S(=O)(=O)C(=O)C1CC1,C,1502

## CSC(=O)C1CC1

ion formed,atom,deprotonation enthalpy (kJ/mol)
CSC(=O)[C-]1CC1,C,1570

## C[Si](C)(C)C(=O)C1CC1

ion formed,atom,deprotonation enthalpy (kJ/mol)
C[Si](C)(C)C(=O)[C-]1CC1,C,1559

## N#CCC(=O)C1CC1

ion formed,atom,deprotonation enthalpy (kJ/mol)
N#C[CH-]C(=O)C1CC1,C,1407
N#CCC(=O)[C-]1CC1,C,1534

## Nc1ccc(C(=O)C2CC2)cc1

ion formed,atom,deprotonation enthalpy (kJ/mol)
[NH-]c1ccc(C(=O)C2CC2)cc1,N,1469
Nc1ccc(C(=O)[C-]2CC2)cc1,C,1576